Relaxed molecules, calculated positions (Å). Atoms in the order of the SMILES, hydrogens last

17
C6H9BrO
C 0.256 -2.079 1.701
O 0.322 -1.792 0.314
C 0.074 -0.509 -0.003
C -0.261 0.537 0.765
C -0.363 1.788 -0.066
C -0.435 1.242 -1.502
C 0.232 -0.127 -1.434
Br 2.159 -0.009 -1.856
H 0.484 -3.133 1.808
H -0.745 -1.874 2.087
H 0.985 -1.481 2.249
H -0.383 0.519 1.836
H 0.517 2.419 0.075
H -1.237 2.390 0.180
H 0.016 1.891 -2.246
H -1.481 1.082 -1.771
H -0.141 -0.863 -2.137

SMILES: COC1=CCC[C@H]1Br

---

27
C9H15NO2
C -1.067 -2.528 0.283
C -1.397 -1.042 0.327
C -2.221 -0.732 1.582
C -2.210 -0.654 -0.912
C -0.171 -0.175 0.358
C 1.102 -0.588 0.308
C 2.247 0.333 0.245
O 3.360 -0.072 -0.045
C 2.024 1.820 0.462
C 1.644 2.476 -0.857
N 2.630 2.443 -1.789
O 0.556 2.983 -1.046
H -0.491 -2.833 1.157
H -1.990 -3.108 0.267
H -0.497 -2.782 -0.611
H -3.155 -1.294 1.563
H -1.674 -1.005 2.484
H -2.464 0.330 1.637
H -3.152 -1.204 -0.927
H -1.661 -0.884 -1.825
H -2.437 0.413 -0.914
H -0.377 0.891 0.392
H 1.364 -1.635 0.231
H 2.968 2.232 0.814
H 1.239 2.028 1.180
H 3.431 1.854 -1.644
H 2.402 2.735 -2.722

SMILES: CC(C)(C)/C=C/C(=O)CC(N)=O

---

30
C14H14O2
C 3.510 -1.744 -4.238
C 2.645 -1.857 -3.403
C 1.606 -2.019 -2.441
C 1.623 -1.414 -1.248
C 0.547 -1.543 -0.213
O -0.454 -2.404 -0.730
C -1.352 -2.912 0.152
C -1.445 -2.685 1.462
C 0.002 -0.178 0.148
C -0.865 0.485 -0.724
C -1.336 1.747 -0.421
C -0.940 2.380 0.761
O -1.456 3.621 0.965
C -1.052 4.297 2.139
C -0.073 1.734 1.636
C 0.386 0.455 1.318
H 4.273 -1.640 -4.968
H 0.779 -2.666 -2.701
H 2.446 -0.762 -0.980
H 0.978 -1.997 0.688
H -2.032 -3.576 -0.360
H -0.806 -2.005 2.002
H -2.221 -3.198 2.009
H -1.170 0.000 -1.641
H -2.011 2.269 -1.084
H -1.544 5.263 2.111
H -1.362 3.755 3.034
H 0.029 4.440 2.158
H 0.241 2.199 2.557
H 1.052 -0.048 2.008

SMILES: C#C/C=C/[C@H](OC=C)c1ccc(OC)cc1

---

17
C7H8FN
N 2.530 -2.211 3.305
C 2.010 -1.443 2.613
C 1.389 -0.479 1.759
C 0.167 -0.675 1.251
C -0.520 0.249 0.330
C 0.214 1.311 -0.432
C -0.299 0.097 -1.157
C -1.467 0.250 -2.070
F -2.226 -0.913 -2.079
H 1.957 0.416 1.551
H -0.366 -1.582 1.510
H -1.543 0.474 0.605
H -0.300 2.247 -0.595
H 1.280 1.398 -0.305
H 0.439 -0.637 -1.452
H -1.151 0.438 -3.095
H -2.112 1.063 -1.736

SMILES: N#C/C=C/[C@H]1C[C@@H]1CF